**Conformers of CCN1CCC[C@@H](/N=C/c2cc3c[nH]cc3nn2)C1 (calculated, isolated molecules, atoms numbered as in the SMILES, hydrogens last, machine-learned potential, ±0.004 eV)**

{"conformer": "1", "shape": "C1-C2-N3-C4 -66°; C6-C7-N8-C9 -122°; N8-C9-C10-C11 5°; C2 on N3 equatorial; N8 on C7 axial", "relative_energy_ev": 0.000}
{"conformer": "2", "shape": "C1-C2-N3-C4 169°; C6-C7-N8-C9 55°; N8-C9-C10-C11 0°; C2 on N3 equatorial; N8 on C7 equatorial", "relative_energy_ev": 0.031}
{"conformer": "3", "shape": "C1-C2-N3-C4 -73°; C6-C7-N8-C9 0°; N8-C9-C10-C11 -3°; C2 on N3 axial; N8 on C7 equatorial", "relative_energy_ev": 0.110}
{"conformer": "4", "shape": "C1-C2-N3-C4 -174°; C6-C7-N8-C9 -124°; N8-C9-C10-C11 -2°", "relative_energy_ev": 0.169}
{"conformer": "5", "shape": "C1-C2-N3-C4 73°; C6-C7-N8-C9 8°; N8-C9-C10-C11 2°; C2 on N3 axial; N8 on C7 equatorial", "relative_energy_ev": 0.218}